Geometry, computed (gas phase, Å, at the energy minimum)

CC(C)(C)N(N)c1ccc2c(c1)CCN([Si](C)(C)CCl)C2, C16H28ClN3Si

49
CC(C)(C)N(N)c1ccc2c(c1)CCN([Si](C)(C)CCl)C2 C16H28ClN3Si
C 0.562 -3.652 0.609
H -0.408 -5.000 -3.036
C -2.187 3.806 0.687
H -1.857 4.528 3.321
H -0.433 -5.904 -1.518
N 0.790 -2.289 -2.013
C -0.801 0.803 0.356
C -1.068 4.864 2.654
H 2.605 -1.707 -1.150
C 1.116 -0.258 -0.645
C 1.399 1.469 1.031
H -2.069 3.164 -0.186
C 0.016 1.613 1.140
H 2.570 -5.576 -1.024
Si 0.847 -3.836 -1.252
H -1.073 -2.455 -2.951
H -0.007 5.403 0.261
H -2.002 -0.371 -1.773
H -0.195 -0.966 -3.274
H 3.012 0.443 0.069
H 1.175 4.431 1.145
H -0.422 -3.248 0.841
C 0.234 4.395 0.597
H -1.079 1.519 3.630
H 2.759 -4.695 -2.548
H 2.079 -0.718 -2.499
N -1.529 2.072 2.914
H -1.667 -1.738 -0.725
N -0.491 2.580 2.074
H 1.305 -3.012 1.082
H 0.368 3.766 -0.282
H 3.316 -3.984 -1.032
C -1.196 -0.987 -1.368
H 2.035 2.079 1.655
C -0.500 -4.906 -1.953
C 1.936 0.549 0.143
H -2.146 1.450 2.401
C -0.446 -1.692 -2.493
H -1.494 -4.516 -1.727
Cl 0.666 -5.255 1.422
H -0.141 4.938 3.222
H -1.325 5.852 2.271
C -0.890 3.892 1.494
C -0.271 -0.130 -0.536
H -3.002 3.429 1.304
C 1.725 -1.253 -1.609
H -2.468 4.798 0.334
C 2.531 -4.589 -1.487
H -1.880 0.891 0.422

Rotational constants (GHz): 0.545, 0.118, 0.112

N#C[C@H]1C[C@H](C(=O)Nc2cnnnc2)[C@@H](F)[C@](Cl)(C(F)(F)F)[C@H]1Cl, C12H9Cl2F4N5O

33
N#C[C@H]1C[C@H](C(=O)Nc2cnnnc2)[C@@H](F)[C@](Cl)(C(F)(F)F)[C@H]1Cl C12H9Cl2F4N5O
H -1.442 -0.728 -1.811
H 2.464 3.667 1.257
Cl -3.323 -3.269 1.236
N -3.823 0.518 1.717
C 0.142 -1.207 0.347
F 1.264 -0.901 1.084
C 2.154 2.710 -0.659
H 0.904 1.980 0.786
F -0.764 -4.303 2.165
C 0.505 0.887 -0.878
O 0.739 0.612 -2.036
H -1.849 -2.888 -0.520
F 0.033 -4.095 0.174
C -3.351 -0.200 0.944
N 3.751 4.403 -0.151
C -0.793 -2.126 1.164
C -2.106 -2.315 0.370
C -0.513 0.101 -0.066
H -2.204 0.747 -1.239
C -1.743 -0.184 -0.916
C 2.651 2.739 -1.955
Cl -1.074 -1.419 2.760
F 1.126 -3.348 1.871
C -2.752 -1.014 -0.122
N 1.124 1.896 -0.193
C -0.090 -3.492 1.367
C 2.766 3.595 0.218
H 0.469 -1.749 -0.545
N 3.647 3.567 -2.289
H 2.270 2.107 -2.738
H -3.571 -1.313 -0.776
N 4.185 4.380 -1.405
H -0.795 0.644 0.839

Rotational constants (GHz): 0.424, 0.109, 0.101

N#C[C@H]1C[C@H](C(=O)Nc2cnnnc2)[C@@H](F)[C@@](Cl)(C(F)(F)F)[C@@H]1Cl, C12H9Cl2F4N5O

33
N#C[C@H]1C[C@H](C(=O)Nc2cnnnc2)[C@@H](F)[C@@](Cl)(C(F)(F)F)[C@@H]1Cl C12H9Cl2F4N5O
C 1.410 1.710 1.295
C 1.906 0.259 1.285
F -1.980 0.903 3.646
C -0.475 -0.533 1.391
N -1.423 -2.755 -4.529
H 2.122 -0.050 2.307
F -3.029 -0.134 2.073
N 3.276 3.177 2.404
F -0.303 -1.003 2.684
H 0.859 0.090 -3.599
H 2.829 0.204 0.713
C 0.100 1.828 2.080
H -0.423 -2.184 -0.861
H 0.264 1.512 3.109
C -0.261 -1.589 -2.805
H -1.513 -3.340 -2.573
N -0.159 -0.916 -5.076
C 2.437 2.558 1.905
C 0.201 -0.738 -3.800
H 1.247 2.053 0.273
N 0.025 -1.498 -1.446
O 1.463 0.263 -1.442
H 1.179 -1.715 0.904
Cl -0.420 3.521 2.147
C 0.873 -0.687 0.689
H -1.254 -1.134 0.927
N -0.955 -1.902 -5.431
C 0.820 -0.561 -0.833
F -3.022 2.009 2.130
Cl -1.436 1.407 -0.155
C -2.280 0.937 2.350
C -0.986 0.917 1.492
C -1.091 -2.609 -3.253

Rotational constants (GHz): 0.345, 0.134, 0.118

NCc1cc(C=O)cc(CO)c1C=O, C10H11NO3

25
NCc1cc(C=O)cc(CO)c1C=O C10H11NO3
H 0.343 -2.430 -1.358
C -1.404 -1.435 -0.632
H 3.868 0.277 -1.189
H -2.721 1.534 1.582
C -0.027 -1.591 -0.784
H 2.836 -0.983 0.535
C 0.846 -0.681 -0.211
H -2.978 -0.238 0.190
O 1.042 2.516 1.410
H -3.410 -2.193 -1.077
O -1.602 2.958 0.704
C -1.906 -0.355 0.083
H 2.495 -1.754 -1.004
C -1.057 0.587 0.660
O -1.990 -3.374 -1.878
H -1.187 1.842 2.398
C 0.329 0.416 0.510
H 2.269 0.939 1.401
C 2.330 -0.842 -0.423
C -1.665 1.744 1.420
H 2.446 0.515 -1.946
C -2.340 -2.407 -1.241
C 1.289 1.358 1.142
N 2.872 0.367 -1.040
H -0.677 3.227 0.749

Rotational constants (GHz): 0.898, 0.545, 0.358

CS(=O)(=O)c1ccc(C2CC2)cc1Br, C10H11BrO2S

25
CS(=O)(=O)c1ccc(C2CC2)cc1Br C10H11BrO2S
H -4.560 1.007 -1.961
C -1.277 0.904 -0.210
C 2.975 -2.053 0.510
H 2.216 -1.422 2.497
H 3.906 -2.378 0.073
H -3.731 -0.425 -1.283
H -0.317 2.541 -1.173
H 3.467 0.061 0.100
O -2.606 2.885 -1.194
C 1.120 1.129 -0.414
C -1.084 -0.299 0.474
S -2.861 1.638 -0.535
O -3.647 1.609 0.659
H 1.975 1.693 -0.760
H -2.962 0.526 -2.603
H 2.136 -2.711 0.340
C 2.690 -0.570 0.507
H 0.306 -1.715 1.236
C 0.196 -0.779 0.705
Br -2.512 -1.358 1.113
C 3.024 -1.288 1.793
H 3.988 -1.090 2.234
C -0.159 1.609 -0.651
C 1.317 -0.072 0.266
C -3.597 0.559 -1.722

Rotational constants (GHz): 0.738, 0.327, 0.243

C[C@]1(Cl)CCCO[C@H]1C(F)F, C7H11ClF2O

22
C[C@]1(Cl)CCCO[C@H]1C(F)F C7H11ClF2O
H 0.129 -0.662 -1.897
H 0.286 0.605 2.726
F 1.858 -0.563 2.332
C -0.181 -0.794 0.196
Cl -1.584 -0.939 1.328
C -0.727 -0.593 -1.218
H 1.530 0.454 -0.062
H -0.977 2.827 -0.953
H 0.012 -2.890 -0.176
C 1.108 0.526 2.019
H -1.395 -1.421 -1.452
C -1.415 0.750 -1.405
H 0.402 1.903 -1.577
C 0.609 -2.090 0.259
H -2.335 0.783 -0.821
C -0.491 1.855 -0.941
H 1.527 -1.988 -0.321
F 1.911 1.605 2.160
C 0.635 0.453 0.578
H 0.869 -2.360 1.276
O -0.095 1.640 0.405
H -1.676 0.898 -2.454

Rotational constants (GHz): 1.226, 0.870, 0.662